Addition of hydrogen cyanide to the carbonyl group with C#N by substituent (calculated, gas phase, 298.15 K, ±1.8 kJ/mol):

substituent	molecule	product	reaction enthalpy (kJ/mol)
methoxy	COC(O)C(=O)CO	COC(O)C(O)(C#N)CO	-59
chloromethyl	O=C(CO)C(O)CCl	N#CC(O)(CO)C(O)CCl	-53
phenoxy	O=C(CO)C(O)Oc1ccccc1	N#CC(O)(CO)C(O)Oc1ccccc1	-53
2-thienyl	O=C(CO)C(O)c1cccs1	N#CC(O)(CO)C(O)c1cccs1	-53
4-methylphenyl	Cc1ccc(C(O)C(=O)CO)cc1	Cc1ccc(C(O)C(O)(C#N)CO)cc1	-52
4-(trifluoromethyl)phenyl	O=C(CO)C(O)c1ccc(C(F)(F)F)cc1	N#CC(O)(CO)C(O)c1ccc(C(F)(F)F)cc1	-51
trifluoromethoxy	O=C(CO)C(O)OC(F)(F)F	N#CC(O)(CO)C(O)OC(F)(F)F	-50
fluoromethyl	O=C(CO)C(O)CF	N#CC(O)(CO)C(O)CF	-50
4-fluorophenyl	O=C(CO)C(O)c1ccc(F)cc1	N#CC(O)(CO)C(O)c1ccc(F)cc1	-46
benzyl	O=C(CO)C(O)Cc1ccccc1	N#CC(O)(CO)C(O)Cc1ccccc1	-46
H	O=C(CO)CO	N#CC(O)(CO)CO	-45
cyano	N#CC(O)C(=O)CO	N#CC(O)C(O)(C#N)CO	-43
ethyl	CCC(O)C(=O)CO	CCC(O)C(O)(C#N)CO	-42
isopropenyl	C=C(C)C(O)C(=O)CO	C=C(C)C(O)C(O)(C#N)CO	-41
carboxy	O=C(O)C(O)C(=O)CO	N#CC(O)(CO)C(O)C(=O)O	-40
trifluoromethyl	O=C(CO)C(O)C(F)(F)F	N#CC(O)(CO)C(O)C(F)(F)F	-37
dihydroxyboryl	O=C(CO)C(O)B(O)O	N#CC(O)(CO)C(O)B(O)O	-34